Calculated reaction enthalpies from bond strengths (isolated molecules, 298.15 K, bond dissociation enthalpies in kcal/mol, machine-learned potential, ±0.6 kcal/mol)

CB(C)Cc1ccc(C#N)cc1 + Cl (hydrogen chloride) → N#Cc1ccc(CCl)cc1 + CBC: ΔH 19.7 kcal/mol
  broken: C-B in CB(C)Cc1ccc(C#N)cc1 90.6, Cl-H in Cl (hydrogen chloride) 103.0
  formed: C-Cl in N#Cc1ccc(CCl)cc1 70.1, B-H in CBC 103.8